Computed enthalpies of homolysis (gas phase, 298.15 K, ±0.03 eV)

C#Cn1nnc(Br)c1Br:

bond	radicals formed	enthalpy of homolysis (eV)
C-N	[C]#C + BrC1=C(Br)N=N[N]1	4.823
C-Br	C#Cn1nn[c]c1Br + bromine atom, [Br]	3.741
C-Br	C#Cn1[c]c(Br)nn1 + bromine atom, [Br]	3.814
C-H	[C]#Cn1nnc(Br)c1Br + hydrogen atom, [H]	5.656

Cc1ccnn1CCc1cccnc1:

bond	radicals formed	enthalpy of homolysis (eV)
C-C	methyl radical, [CH3] + [c]1ccnn1CCc1cccnc1	4.880
C-N	CC1=CC=N[N]1 + [CH2]Cc1cccnc1	4.159
C-C	[CH2]n1nccc1C + [CH2]c1cccnc1	3.224
C-C	[CH2]Cn1nccc1C + [c]1cccnc1	4.648
C-H	[CH2]c1ccnn1CCc1cccnc1 + hydrogen atom, [H]	3.940
C-H	Cc1[c]cnn1CCc1cccnc1 + hydrogen atom, [H]	5.216
C-H	Cc1c[c]nn1CCc1cccnc1 + hydrogen atom, [H]	5.069
C-H	Cc1ccnn1[CH]Cc1cccnc1 + hydrogen atom, [H]	4.111
C-H	Cc1ccnn1C[CH]c1cccnc1 + hydrogen atom, [H]	3.972
C-H	Cc1ccnn1CCc1[c]ccnc1 + hydrogen atom, [H]	4.877
C-H	Cc1ccnn1CCc1c[c]cnc1 + hydrogen atom, [H]	4.904
C-H	Cc1ccnn1CCc1cc[c]nc1 + hydrogen atom, [H]	4.662
C-H	Cc1ccnn1CCc1[c]nccc1 + hydrogen atom, [H]	4.626

CC(C)(CC=NO)C1CCC1CCc1c[nH]nn1:

bond	radicals formed	enthalpy of homolysis (eV)
C-C	methyl radical, [CH3] + C[C](CC=NO)C1CCC1CCc1c[nH]nn1	3.740
C-C	C[C](C)C1CCC1CCc1c[nH]nn1 + [CH2]C=NO	3.174
C-C	[CH2]C(C)(C)C1CCC1CCc1c[nH]nn1 + [CH]=NO	4.310
N-O	CC(C)(CC=[N])C1CCC1CCc1c[nH]nn1 + hydroxyl radical, [OH]	2.763
C-C	C[C](C)CC=NO + [CH]1CCC1CCc1c[nH]nn1	3.939
C-C	CC(C)(CC=NO)C1[CH]CC1 + [CH2]Cc1c[nH]nn1	4.082
C-C	[CH2]C1CCC1C(C)(C)CC=NO + [CH2]c1c[nH]nn1	3.580
C-C	[CH2]CC1CCC1C(C)(C)CC=NO + [c]1c[nH]nn1	4.995
C-H	[CH2]C(C)(CC=NO)C1CCC1CCc1c[nH]nn1 + hydrogen atom, [H]	4.461
C-H	CC(C)([CH]C=NO)C1CCC1CCc1c[nH]nn1 + hydrogen atom, [H]	3.801
C-H	CC(C)(C[C]=NO)C1CCC1CCc1c[nH]nn1 + hydrogen atom, [H]	4.515
O-H	CC(C)(CC=N[O])C1CCC1CCc1c[nH]nn1 + hydrogen atom, [H]	3.698
C-H	CC(C)(CC=NO)[C]1CCC1CCc1c[nH]nn1 + hydrogen atom, [H]	4.242
C-H	CC(C)(CC=NO)C1[CH]CC1CCc1c[nH]nn1 + hydrogen atom, [H]	4.257
C-H	CC(C)(CC=NO)C1C[CH]C1CCc1c[nH]nn1 + hydrogen atom, [H]	4.359
C-H	CC(C)(CC=NO)C1CC[C]1CCc1c[nH]nn1 + hydrogen atom, [H]	4.259
C-H	CC(C)(CC=NO)C1CCC1[CH]Cc1c[nH]nn1 + hydrogen atom, [H]	4.358
C-H	CC(C)(CC=NO)C1CCC1C[CH]c1c[nH]nn1 + hydrogen atom, [H]	4.051
C-H	CC(C)(CC=NO)C1CCC1CCc1[c][nH]nn1 + hydrogen atom, [H]	5.312
N-H	CC(C)(CC=NO)C1CCC1CCC1=C[N]N=N1 + hydrogen atom, [H]	4.601